Conformers (calculated, isolated molecules, atoms numbered as in the SMILES, hydrogens last, ±0.4 kJ/mol)

C(=C/Cc1ccccc1)/C=C/c1ccncc1:

conformer	shape	relative energy (kJ/mol)
1	C1-C2-C3-C4 114°; C2-C3-C4-C5 -55°; C2-C1-C10-C11 -179°; C10-C11-C12-C13 178°	0.00
2	C1-C2-C3-C4 107°; C2-C3-C4-C5 118°; C2-C1-C10-C11 -177°; C10-C11-C12-C13 2°	0.08
3	C1-C2-C3-C4 116°; C2-C3-C4-C5 117°; C2-C1-C10-C11 -179°; C10-C11-C12-C13 5°	0.11
4	C1-C2-C3-C4 116°; C2-C3-C4-C5 103°; C2-C1-C10-C11 179°; C10-C11-C12-C13 -4°	0.59
5	C1-C2-C3-C4 63°; C2-C3-C4-C5 47°; C2-C1-C10-C11 180°; C10-C11-C12-C13 -16°	3.11

C(=C/c1ccncc1)/C=C/Cc1ccccc1:

conformer	shape	relative energy (kJ/mol)
1	C1-C2-C3-C4 145°; C2-C1-C9-C10 174°; C9-C10-C11-C12 3°; C10-C11-C12-C13 87°	0.00
2	C1-C2-C3-C4 39°; C2-C1-C9-C10 -175°; C9-C10-C11-C12 -5°; C10-C11-C12-C13 -85°	0.00
3	C1-C2-C3-C4 141°; C2-C1-C9-C10 178°; C9-C10-C11-C12 -117°; C10-C11-C12-C13 67°	3.59
4	C1-C2-C3-C4 -41°; C2-C1-C9-C10 177°; C9-C10-C11-C12 121°; C10-C11-C12-C13 -48°	3.76

C=C[C@@H](F)OC(=O)c1nc(N(c2nnon2)C(F)F)n[nH]1:

conformer	shape	relative energy (kJ/mol)
1	C1-C2-C3-F4 119°; C2-C3-O5-C6 161°; C3-O5-C6-O7 -3°; O5-C6-C8-N9 -1°; N9-C10-N11-C12 -171°	0.00
2	C1-C2-C3-F4 120°; C2-C3-O5-C6 160°; C3-O5-C6-O7 -2°; O5-C6-C8-N9 1°; N9-C10-N11-C12 -179°	4.07
3	C1-C2-C3-F4 118°; C2-C3-O5-C6 162°; C3-O5-C6-O7 -3°; O5-C6-C8-N9 4°; N9-C10-N11-C12 -28°	5.92
4	C1-C2-C3-F4 6°; C2-C3-O5-C6 159°; C3-O5-C6-O7 -2°; O5-C6-C8-N9 0°; N9-C10-N11-C12 34°	7.29
5	C1-C2-C3-F4 123°; C2-C3-O5-C6 159°; C3-O5-C6-O7 -3°; O5-C6-C8-N9 180°; N9-C10-N11-C12 -178°	9.00

C[Si](C)(C)CCC(=O)O:

conformer	shape	relative energy (kJ/mol)
1	C1-Si2-C5-C6 180°; Si2-C5-C6-C7 -180°; C5-C6-C7-O8 0°; C6-C7-O9-H23 180°	0.00
2	C1-Si2-C5-C6 71°; Si2-C5-C6-C7 79°; C5-C6-C7-O8 21°; C6-C7-O9-H23 -177°	0.61
3	C1-Si2-C5-C6 -167°; Si2-C5-C6-C7 -61°; C5-C6-C7-O8 114°; C6-C7-O9-H23 178°	2.21
4	C1-Si2-C5-C6 59°; Si2-C5-C6-C7 -179°; C5-C6-C7-O8 99°; C6-C7-O9-H23 177°	2.36
5	C1-Si2-C5-C6 60°; Si2-C5-C6-C7 180°; C5-C6-C7-O8 -1°; C6-C7-O9-H23 0°	20.21

CC(=O)OC(=O)C(=O)CF:

conformer	shape	relative energy (kJ/mol)
1	C1-C2-O4-C5 161°; C2-O4-C5-O6 140°; O4-C5-C7-O8 -29°; C5-C7-C9-F10 175°	0.00
2	C1-C2-O4-C5 171°; C2-O4-C5-O6 159°; O4-C5-C7-O8 -69°; C5-C7-C9-F10 -16°	1.51
3	C1-C2-O4-C5 81°; C2-O4-C5-O6 0°; O4-C5-C7-O8 7°; C5-C7-C9-F10 -180°	11.59
4	C1-C2-O4-C5 179°; C2-O4-C5-O6 0°; O4-C5-C7-O8 0°; C5-C7-C9-F10 180°	12.49
5	C1-C2-O4-C5 48°; C2-O4-C5-O6 10°; O4-C5-C7-O8 53°; C5-C7-C9-F10 38°	16.69

15
CC(=O)OC(=O)C(=O)CF conformer 1, 0.00 kJ/mol
C -1.25 1.35 2.13
C -0.65 1.06 0.80
O -1.19 1.09 -0.27
O 0.69 0.76 0.91
C 1.24 0.10 -0.16
O 2.33 0.36 -0.57
C 0.44 -1.10 -0.67
O -0.26 -1.73 0.07
C 0.69 -1.42 -2.12
F 0.02 -2.56 -2.48
H -1.28 0.43 2.70
H -2.25 1.74 2.00
H -0.62 2.06 2.67
H 0.34 -0.58 -2.73
H 1.76 -1.55 -2.29

15
CC(=O)OC(=O)C(=O)CF conformer 2, 1.51 kJ/mol
C -0.35 -0.37 -2.71
C -0.03 -0.28 -1.26
O 0.15 -1.19 -0.50
O 0.05 1.04 -0.86
C 0.15 1.29 0.49
O 0.59 2.33 0.87
C -0.47 0.28 1.45
O -1.66 0.16 1.50
C 0.48 -0.42 2.40
F 1.78 -0.25 1.98
H -1.32 0.08 -2.89
H -0.35 -1.41 -3.01
H 0.39 0.19 -3.28
H 0.36 0.02 3.39
H 0.23 -1.47 2.42

15
CC(=O)OC(=O)C(=O)CF conformer 3, 11.59 kJ/mol
C 1.79 2.01 0.39
C 0.35 2.09 -0.00
O -0.41 2.99 0.14
O -0.08 0.94 -0.73
C -0.38 -0.13 0.01
O -0.32 -0.19 1.21
C -0.84 -1.32 -0.84
O -0.79 -1.31 -2.04
C -1.32 -2.49 -0.01
F -1.70 -3.51 -0.83
H 2.08 2.93 0.88
H 1.92 1.17 1.06
H 2.39 1.84 -0.50
H -0.52 -2.83 0.65
H -2.16 -2.18 0.61

15
CC(=O)OC(=O)C(=O)CF conformer 4, 12.49 kJ/mol
C 1.88 0.06 2.42
C 0.53 0.41 1.88
O -0.36 0.95 2.45
O 0.48 -0.01 0.54
C -0.62 0.16 -0.23
O -1.67 0.65 0.07
C -0.38 -0.39 -1.65
O 0.66 -0.89 -1.98
C -1.58 -0.22 -2.55
F -1.30 -0.72 -3.79
H 1.94 0.36 3.45
H 2.65 0.56 1.83
H 2.04 -1.01 2.32
H -1.83 0.84 -2.63
H -2.43 -0.75 -2.13

C=C(F)C(C)(C)c1c(OC(F)(F)F)cccc1N(C)c1ncon1:

conformer	shape	relative energy (kJ/mol)
1	C1-C2-C4-C5 -3°; C2-C4-C7-C8 -166°; C7-C8-O9-C10 129°; C8-O9-C10-F11 79°; C16-C17-N18-C19 60°	0.00
2	C1-C2-C4-C5 115°; C2-C4-C7-C8 -166°; C7-C8-O9-C10 -124°; C8-O9-C10-F11 42°; C16-C17-N18-C19 59°	0.05
3	C1-C2-C4-C5 2°; C2-C4-C7-C8 166°; C7-C8-O9-C10 128°; C8-O9-C10-F11 -41°; C16-C17-N18-C19 -59°	1.34
4	C1-C2-C4-C5 3°; C2-C4-C7-C8 165°; C7-C8-O9-C10 -130°; C8-O9-C10-F11 42°; C16-C17-N18-C19 92°	4.78
5	C1-C2-C4-C5 107°; C2-C4-C7-C8 63°; C7-C8-O9-C10 144°; C8-O9-C10-F11 -162°; C16-C17-N18-C19 -82°	9.16